**Bond dissociation enthalpies (calculated, gas phase, 298.15 K, from a machine-learned potential, ±0.5 kcal/mol)**

CS(=O)(=O)C=NC(=O)CC#N:

bond	radicals formed	bond dissociation enthalpy (kcal/mol)
C-C	[CH2]C(=O)N=CS(C)(=O)=O + [C]#N	112.8
C-H	[CH2]S(=O)(=O)C=NC(=O)CC#N + [H]	104.3
C-H	CS(=O)(=O)[C]=NC(=O)CC#N + [H]	99.3
C-H	CS(=O)(=O)C=NC(=O)[CH]C#N + [H]	91.8
C-N	CS(=O)(=O)C=[N] + N#CC[C]=O	76.6
C-S	[CH3] + N#CCC(=O)N=C[S](=O)=O	72.4
C-S	C[S](=O)=O + [CH]=NC(=O)CC#N	66.8
C-C	CS(=O)(=O)C=N[C]=O + [CH2]C#N	57.5

CS(=O)(=O)C=NC(=O)CC(F)F:

bond	radicals formed	bond dissociation enthalpy (kcal/mol)
C-F	CS(=O)(=O)C=NC(=O)C[CH]F + [F]	120.6
C-H	[CH2]S(=O)(=O)C=NC(=O)CC(F)F + [H]	104.2
C-H	CS(=O)(=O)C=NC(=O)C[C](F)F + [H]	103.0
C-H	CS(=O)(=O)[C]=NC(=O)CC(F)F + [H]	99.2
C-H	CS(=O)(=O)C=NC(=O)[CH]C(F)F + [H]	97.9
C-C	[CH2]C(=O)N=CS(C)(=O)=O + F[CH]F	89.1
C-N	CS(=O)(=O)C=[N] + O=[C]CC(F)F	75.7
C-S	[CH3] + O=C(CC(F)F)N=C[S](=O)=O	71.8
C-C	CS(=O)(=O)C=N[C]=O + [CH2]C(F)F	67.6
C-S	C[S](=O)=O + [CH]=NC(=O)CC(F)F	65.7

CS(=O)(=O)C=NC(=O)CC(N)=O:

bond	radicals formed	bond dissociation enthalpy (kcal/mol)
N-H	CS(=O)(=O)C=NC(=O)CC([NH])=O + [H]	115.2
C-H	[CH2]S(=O)(=O)C=NC(=O)CC(N)=O + [H]	104.2
C-N	CS(=O)(=O)C=NC(=O)C[C]=O + [NH2]	102.4
C-H	CS(=O)(=O)[C]=NC(=O)CC(N)=O + [H]	99.6
C-H	CS(=O)(=O)C=NC(=O)[CH]C(N)=O + [H]	93.1
C-C	[CH2]C(=O)N=CS(C)(=O)=O + N[C]=O	83.0
C-N	CS(=O)(=O)C=[N] + NC(=O)C[C]=O	75.9
C-S	[CH3] + NC(=O)CC(=O)N=C[S](=O)=O	72.2
C-S	C[S](=O)=O + [CH]=NC(=O)CC(N)=O	65.8
C-C	CS(=O)(=O)C=N[C]=O + [CH2]C(N)=O	64.5

CS(=O)(=O)C=NC(=O)CCC(=O)O:

bond	radicals formed	bond dissociation enthalpy (kcal/mol)
O-H	CS(=O)(=O)C=NC(=O)CCC([O])=O + [H]	111.1
C-O	CS(=O)(=O)C=NC(=O)CC[C]=O + [OH]	110.9
C-H	[CH2]S(=O)(=O)C=NC(=O)CCC(=O)O + [H]	104.8
C-H	CS(=O)(=O)[C]=NC(=O)CCC(=O)O + [H]	99.5
C-H	CS(=O)(=O)C=NC(=O)C[CH]C(=O)O + [H]	97.0
C-H	CS(=O)(=O)C=NC(=O)[CH]CC(=O)O + [H]	95.4
C-C	[CH2]CC(=O)N=CS(C)(=O)=O + O=[C]O	94.8
C-C	[CH2]C(=O)N=CS(C)(=O)=O + [CH2]C(=O)O	83.6
C-N	CS(=O)(=O)C=[N] + O=[C]CCC(=O)O	76.9
C-S	[CH3] + O=C(O)CCC(=O)N=C[S](=O)=O	72.1
C-C	CS(=O)(=O)C=N[C]=O + [CH2]CC(=O)O	69.4
C-S	C[S](=O)=O + [CH]=NC(=O)CCC(=O)O	66.6